Bond lengths and angles (calculated, gas phase, atoms numbered as in the SMILES, hydrogens last):

O=C[C@H]1[C@@H]2CCC[C@H](NS(=O)(=O)[C@H]3CSC[C@H]4SC[C@H]43)[C@@H]2N[C@@H]1F

bond: length (Å)
O1=C2: 1.207
C2-C3: 1.507
C3-C4: 1.541
C4-C5: 1.529
C5-C6: 1.521
C6-C7: 1.522
C7-C8: 1.519
C8-N9: 1.477
N9-S10: 1.645
S10=O11: 1.438
S10=O12: 1.430
S10-C13: 1.785
C13-C14: 1.526
C14-S15: 1.803
S15-C16: 1.806
C16-C17: 1.519
C17-S18: 1.843
S18-C19: 1.838
C19-C20: 1.539
C8-C21: 1.534
C21-N22: 1.469
N22-C23: 1.425
C23-F24: 1.402
C23-C3: 1.523
C21-C4: 1.536
C20-C13: 1.529
C20-C17: 1.545

angle: value (degrees)
O1-C2-C3: 124.7
C2-C3-C4: 109.5
C2-C3-C23: 111.7
C4-C3-C23: 103.4
C3-C4-C5: 111.4
C3-C4-C21: 100.8
C5-C4-C21: 114.2
C4-C5-C6: 111.7
C5-C6-C7: 109.5
C6-C7-C8: 110.3
C7-C8-N9: 107.5
C7-C8-C21: 113.3
N9-C8-C21: 111.3
C8-N9-S10: 117.2

C=C(OC(C)=O)C1CC1

bond: length (Å)
C1=C2: 1.327
C2-O3: 1.401
O3-C4: 1.362
C4-C5: 1.499
C4=O6: 1.198
C2-C7: 1.471
C7-C8: 1.510
C8-C9: 1.497
C9-C7: 1.507

angle: value (degrees)
C1-C2-O3: 119.5
C1-C2-C7: 126.0
O3-C2-C7: 114.4
C2-O3-C4: 117.2
O3-C4-C5: 109.9
O3-C4-O6: 123.9
C5-C4-O6: 126.1
C2-C7-C8: 119.9
C2-C7-C9: 120.7
C8-C7-C9: 59.5
C7-C8-C9: 60.2
C8-C9-C7: 60.3

CCO[C@H]1CCC[C@@H](CC[Si](C)(C)C)N1

bond: length (Å)
C1-C2: 1.509
C2-O3: 1.421
O3-C4: 1.401
C4-C5: 1.516
C5-C6: 1.525
C6-C7: 1.525
C7-C8: 1.529
C8-C9: 1.522
C9-C10: 1.533
C10-Si11: 1.883
Si11-C12: 1.870
Si11-C13: 1.870
Si11-C14: 1.874
C8-N15: 1.465
N15-C4: 1.457

angle: value (degrees)
C1-C2-O3: 107.8
C2-O3-C4: 113.5
O3-C4-C5: 107.9
O3-C4-N15: 110.0
C5-C4-N15: 113.1
C4-C5-C6: 109.9
C5-C6-C7: 111.1
C6-C7-C8: 110.9
C7-C8-C9: 113.0
C7-C8-N15: 112.0
C9-C8-N15: 108.6
C8-C9-C10: 115.2
C9-C10-Si11: 117.1
C10-Si11-C12: 109.3